Electron affinities of radicals (calculated, gas phase, 298.15 K, from a machine-learned potential, ±2 kJ/mol):

radical	anion	electron affinity (kJ/mol)
[CH2]S(=O)(=O)c1nc(F)co1	[CH2-]S(=O)(=O)c1nc(F)co1	280.2
O=C([N]c1ncc(OC2CCNC2)[nH]1)C1CCOCC1B(O)O	O=C([N-]c1ncc(OC2CCNC2)[nH]1)C1CCOCC1B(O)O	294.7
O=C(Nc1ncc(OC2CC[N]C2)[nH]1)C1CCOCC1B(O)O	O=C(Nc1ncc(OC2CC[N-]C2)[nH]1)C1CCOCC1B(O)O	107.4
O=C(NC1=NC=C(OC2CCNC2)[N]1)C1CCOCC1B(O)O	O=C(Nc1ncc(OC2CCNC2)[n-]1)C1CCOCC1B(O)O	253.6
O=C(Nc1ncc(OC2CCNC2)[nH]1)[C]1CCOCC1B(O)O	O=C(Nc1ncc(OC2CCNC2)[nH]1)[C-]1CCOCC1B(O)O	224.0
[CH2]C(=O)C(C)CN(C)C	[CH2-]C(=O)C(C)CN(C)C	187.6
C[C](CN(C)C)C(C)=O	CC(=O)[C-](C)CN(C)C	157.7
C=CC(=O)[CH]C(=O)[SiH3]	C=CC(=O)[CH-]C(=O)[SiH3]	318.9
COC(=O)[CH]C(=O)C=CCC(F)(F)F	COC(=O)[CH-]C(=O)C=CCC(F)(F)F	300.1
C[Si](C)(C)COC(=O)OC[S]	C[Si](C)(C)COC(=O)OC[S-]	250.2